Computed electron affinities of radicals (gas phase, 298.15 K, ±0.03 eV)

radical: anion | electron affinity (eV)
[CH2]C(=O)Oc1cccc(NC(=O)CN(C)C)c1: [CH2-]C(=O)Oc1cccc(NC(=O)CN(C)C)c1 | 2.290
CC(=O)Oc1cccc([N]C(=O)CN(C)C)c1: CC(=O)Oc1cccc([N-]C(=O)CN(C)C)c1 | 3.030
CC(=O)Oc1cccc(NC(=O)[CH]N(C)C)c1: CC(=O)Oc1cccc(NC(=O)[CH-]N(C)C)c1 | 1.726